## Tautomeric equilibria (calculated, isolated molecules, 298.15 K, ±1.4 to 4 kJ/mol)

tautomer A: tautomer B | ΔH (A to B) (kJ/mol) | ΔG (A to B) (kJ/mol)
ONc1nnsn1: ON=c1nns[nH]1 | 66 | 66
ONc1nnsn1: O=NC1=NSNN1 | 173 | 173
ONc1nnsn1: O=NC1=NNSN1 | 198 | 197
Oc1[nH]c(Sc2cc(Cl)ccc2F)cc1CN=Cn1cncn1: OC1=NC(Sc2cc(Cl)ccc2F)=CC1CN=Cn1cncn1 | 42 | 42
Oc1[nH]c(Sc2cc(Cl)ccc2F)cc1CN=Cn1cncn1: O=C1N=C(Sc2cc(Cl)ccc2F)CC1CN=Cn1cncn1 | -16 | -16
Oc1[nH]c(Sc2cc(Cl)ccc2F)cc1CN=Cn1cncn1: O=C1NC(Sc2cc(Cl)ccc2F)=CC1CN=Cn1cncn1 | -18 | -18
Oc1[nH]c(Sc2cc(Cl)ccc2F)cc1CN=Cn1cncn1: OC1=C(CN=Cn2cncn2)CC(Sc2cc(Cl)ccc2F)=N1 | 47 | 45